**Bonds broken and formed (calculated, gas phase, 298.15 K, bond dissociation enthalpies in kcal/mol, ±0.6 kcal/mol)**

CC(C)c1ccc(C(C)(C)C)cc1 + water, O -> CC(C)c1ccc(O)cc1 + isobutane, CC(C)C
Broken: C-C in CC(C)c1ccc(C(C)(C)C)cc1 98.4, O-H in water, O 118.6
Formed: C-O in CC(C)c1ccc(O)cc1 111.3, C-H in isobutane, CC(C)C 96.8
ΔH = 217.0 - 208.1 = 8.9 kcal/mol